# Effects of one substituent, calculated (gas phase, 298.15 K, from a machine-learned potential, ±0.5 kcal/mol)

## Bond dissociation enthalpy

substituent	molecule	product	bond dissociation enthalpy (kcal/mol)
tert-butyl	CC(C#N)CC(C)(C)C	[CH3] + CC(C)(C)C[CH]C#N	80.1
methylthio	CSCC(C)C#N	CSC[CH]C#N + [CH3]	80.8
H	CC(C)C#N	[CH3] + C[CH]C#N	81.8
methylsulfonyl	CC(C#N)CS(C)(=O)=O	[CH3] + CS(=O)(=O)C[CH]C#N	81.9
dimethylamino	CC(C#N)CN(C)C	[CH3] + CN(C)C[CH]C#N	81.9
isopropyl	CC(C)CC(C)C#N	CC(C)C[CH]C#N + [CH3]	82.0
bromo	CC(C#N)CBr	[CH3] + N#C[CH]CBr	82.1
methyl	CCC(C)C#N	CC[CH]C#N + [CH3]	82.1
trifluoromethyl	CC(C#N)CC(F)(F)F	[CH3] + N#C[CH]CC(F)(F)F	82.3
mercapto	CC(C#N)CS	[CH3] + N#C[CH]CS	82.3
ethyl	CCCC(C)C#N	CCC[CH]C#N + [CH3]	82.4
formyl	CC(C#N)CC=O	[CH3] + N#C[CH]CC=O	82.5
acetyl	CC(=O)CC(C)C#N	CC(=O)C[CH]C#N + [CH3]	82.5
cyclopropyl	CC(C#N)CC1CC1	[CH3] + N#C[CH]CC1CC1	82.6
vinyl	C=CCC(C)C#N	C=CC[CH]C#N + [CH3]	82.7
methoxycarbonyl	COC(=O)CC(C)C#N	COC(=O)C[CH]C#N + [CH3]	82.7
amino	CC(C#N)CN	[CH3] + N#C[CH]CN	82.8
carboxy	CC(C#N)CC(=O)O	[CH3] + N#C[CH]CC(=O)O	82.8
carbamoyl	CC(C#N)CC(N)=O	[CH3] + N#C[CH]CC(N)=O	82.8
phenyl	CC(C#N)Cc1ccccc1	[CH3] + N#C[CH]Cc1ccccc1	82.9
hydroxymethyl	CC(C#N)CCO	[CH3] + N#C[CH]CCO	82.9
benzyl	CC(C#N)CCc1ccccc1	[CH3] + N#C[CH]CCc1ccccc1	83.1
aminomethyl	CC(C#N)CCN	[CH3] + N#C[CH]CCN	83.3
chloro	CC(C#N)CCl	[CH3] + N#C[CH]CCl	83.5
methoxy	COCC(C)C#N	COC[CH]C#N + [CH3]	83.6
ethynyl	C#CCC(C)C#N	C#CC[CH]C#N + [CH3]	83.8
acetoxy	CC(=O)OCC(C)C#N	CC(=O)OC[CH]C#N + [CH3]	83.9
fluoro	CC(C#N)CF	[CH3] + N#C[CH]CF	84.2
hydroxy	CC(C#N)CO	[CH3] + N#C[CH]CO	84.2
nitro	CC(C#N)C[N+](=O)[O-]	[CH3] + N#C[CH]C[N+](=O)[O-]	84.3
cyano	CC(C#N)CC#N	[CH3] + N#C[CH]CC#N	84.5
acetamido	CC(=O)NCC(C)C#N	CC(=O)NC[CH]C#N + [CH3]	84.9

## Hydrogenation of the C=N bond with [H][H]

substituent	molecule	product	reaction enthalpy (kcal/mol)
fluoro	N=C(CF)OCOC(F)(F)F	NC(CF)OCOC(F)(F)F	-22.4
carbamoyl	N=C(CC(N)=O)OCOC(F)(F)F	NC(=O)CC(N)OCOC(F)(F)F	-18.4
trifluoromethyl	N=C(CC(F)(F)F)OCOC(F)(F)F	NC(CC(F)(F)F)OCOC(F)(F)F	-17.5
chloro	N=C(CCl)OCOC(F)(F)F	NC(CCl)OCOC(F)(F)F	-17.2
4-pyridyl	N=C(Cc1ccncc1)OCOC(F)(F)F	NC(Cc1ccncc1)OCOC(F)(F)F	-16.3
difluoromethyl	N=C(CC(F)F)OCOC(F)(F)F	NC(CC(F)F)OCOC(F)(F)F	-16.2
H	CC(=N)OCOC(F)(F)F	CC(N)OCOC(F)(F)F	-16.0
2-oxopropyl	CC(=O)CCC(=N)OCOC(F)(F)F	CC(=O)CCC(N)OCOC(F)(F)F	-15.7
ethyl	CCCC(=N)OCOC(F)(F)F	CCCC(N)OCOC(F)(F)F	-15.4

## Proton affinity

substituent	molecule	product	proton affinity (kcal/mol)
cyano	N#CCCC(=O)O	N#CCCC(=O)[OH2+]	170.1
trifluoromethoxy	O=C(O)CCOC(F)(F)F	O=C([OH2+])CCOC(F)(F)F	173.1
chloro	O=C(O)CCCl	O=C([OH2+])CCCl	173.3
fluoro	O=C(O)CCF	O=C([OH2+])CCF	173.6
cyanomethyl	N#CCCCC(=O)O	N#CCCCC(=O)[OH2+]	178.7
mercapto	O=C(O)CCS	O=C([OH2+])CCS	178.7
fluoromethyl	O=C(O)CCCF	O=C([OH2+])CCCF	179.0
propynyl	CC#CCCC(=O)O	CC#CCCC(=O)[OH2+]	183.1
2-furyl	O=C(O)CCc1ccco1	O=C([OH2+])CCc1ccco1	184.4